**Acidities, calculated (gas phase, 298.15 K, ±0.5 kcal/mol)**

**NC(=O)c1ccccn1**

ion formed: atom | deprotonation enthalpy (kcal/mol)
[NH-]C(=O)c1ccccn1: N | 362.2

**CC(=O)NC=CB(O)O**

CC(=O)NC=CB([O-])O: O | 344.5
[CH2-]C(=O)NC=CB(O)O: C | 362.7